Bond strengths (calculated, gas phase, 298.15 K, machine-learned potential, ±2 kJ/mol):

**NC(=O)CC(=O)CCl**

{"bond": "C-N", "radicals_formed": "[NH2] (amino radical) + O=[C]CC(=O)CCl", "bond_dissociation_enthalpy_kj_per_mol": 416.6}
{"bond": "C-C", "radicals_formed": "N[C]=O + [CH2]C(=O)CCl", "bond_dissociation_enthalpy_kj_per_mol": 336.3}
{"bond": "C-C", "radicals_formed": "[CH2]C(N)=O + O=[C]CCl", "bond_dissociation_enthalpy_kj_per_mol": 335.3}
{"bond": "C-C", "radicals_formed": "NC(=O)C[C]=O + [CH2]Cl", "bond_dissociation_enthalpy_kj_per_mol": 334.3}
{"bond": "C-Cl", "radicals_formed": "[CH2]C(=O)CC(N)=O + [Cl] (chlorine atom)", "bond_dissociation_enthalpy_kj_per_mol": 311.4}
{"bond": "N-H", "radicals_formed": "[NH]C(=O)CC(=O)CCl + [H] (hydrogen atom)", "bond_dissociation_enthalpy_kj_per_mol": 473.4}
{"bond": "C-H", "radicals_formed": "NC(=O)[CH]C(=O)CCl + [H] (hydrogen atom)", "bond_dissociation_enthalpy_kj_per_mol": 378.8}
{"bond": "C-H", "radicals_formed": "NC(=O)CC(=O)[CH]Cl + [H] (hydrogen atom)", "bond_dissociation_enthalpy_kj_per_mol": 371.5}

**O=C(O)c1cc(F)no1**

{"bond": "C-O", "radicals_formed": "O=[C]c1cc(F)no1 + [OH] (hydroxyl radical)", "bond_dissociation_enthalpy_kj_per_mol": 460.5}
{"bond": "C-C", "radicals_formed": "O=[C]O + Fc1c[c]on1", "bond_dissociation_enthalpy_kj_per_mol": 452.9}
{"bond": "C-F", "radicals_formed": "O=C(O)c1c[c]no1 + [F] (fluorine atom)", "bond_dissociation_enthalpy_kj_per_mol": 533.4}
{"bond": "O-H", "radicals_formed": "[O]C(=O)c1cc(F)no1 + [H] (hydrogen atom)", "bond_dissociation_enthalpy_kj_per_mol": 470.3}
{"bond": "C-H", "radicals_formed": "O=C(O)c1[c]c(F)no1 + [H] (hydrogen atom)", "bond_dissociation_enthalpy_kj_per_mol": 519.0}